Computed bond lengths and angles (gas phase, atoms numbered as in the SMILES, hydrogens last):

O=C(O)C/C=N\OC(=O)CCCO

bond: length (Å)
O1=C2: 1.202
C2-O3: 1.346
C2-C4: 1.504
C4-C5: 1.493
C5=N6: 1.274
N6-O7: 1.419
O7-C8: 1.368
C8=O9: 1.195
C8-C10: 1.508
C10-C11: 1.522
C11-C12: 1.521
C12-O13: 1.416

angle: value (degrees)
O1-C2-O3: 123.1
O1-C2-C4: 126.0
O3-C2-C4: 110.9
C2-C4-C5: 112.2
C4-C5-N6: 126.1
C5-N6-O7: 108.9
N6-O7-C8: 112.5
O7-C8-O9: 124.6
O7-C8-C10: 108.8
O9-C8-C10: 126.6
C8-C10-C11: 112.3
C10-C11-C12: 112.5
C11-C12-O13: 113.1

O=C(O)C/C=N/OC(=O)CO

bond: length (Å)
O1=C2: 1.201
C2-O3: 1.344
C2-C4: 1.507
C4-C5: 1.489
C5=N6: 1.271
N6-O7: 1.416
O7-C8: 1.358
C8=O9: 1.199
C8-C10: 1.511
C10-O11: 1.399

angle: value (degrees)
O1-C2-O3: 123.6
O1-C2-C4: 125.3
O3-C2-C4: 111.1
C2-C4-C5: 111.4
C4-C5-N6: 118.0
C5-N6-O7: 109.1
N6-O7-C8: 112.4
O7-C8-O9: 118.4
O7-C8-C10: 118.9
O9-C8-C10: 122.7
C8-C10-O11: 109.6

O=C(O)CCC(=O)O/N=C\B(O)O

bond: length (Å)
O1=C2: 1.207
C2-O3: 1.339
C2-C4: 1.502
C4-C5: 1.521
C5-C6: 1.510
C6=O7: 1.192
C6-O8: 1.376
O8-N9: 1.428
N9=C10: 1.278
C10-B11: 1.584
B11-O12: 1.350
B11-O13: 1.359

angle: value (degrees)
O1-C2-O3: 122.7
O1-C2-C4: 124.9
O3-C2-C4: 112.4
C2-C4-C5: 112.2
C4-C5-C6: 115.1
C5-C6-O7: 124.8
C5-C6-O8: 110.6
O7-C6-O8: 124.6
C6-O8-N9: 111.3
O8-N9-C10: 110.7
N9-C10-B11: 132.5
C10-B11-O12: 127.4
C10-B11-O13: 113.2
O12-B11-O13: 119.4

O=C(O)CCC(=O)O/N=C\C1CCC1

bond: length (Å)
O1=C2: 1.203
C2-O3: 1.346
C2-C4: 1.504
C4-C5: 1.515
C5-C6: 1.506
C6=O7: 1.198
C6-O8: 1.366
O8-N9: 1.419
N9=C10: 1.277
C10-C11: 1.486
C11-C12: 1.553
C12-C13: 1.544
C13-C14: 1.544
C14-C11: 1.542

angle: value (degrees)
O1-C2-O3: 122.8
O1-C2-C4: 125.4
O3-C2-C4: 111.8
C2-C4-C5: 111.4
C4-C5-C6: 110.1
C5-C6-O7: 124.6
C5-C6-O8: 118.2
O7-C6-O8: 117.2
C6-O8-N9: 113.7
O8-N9-C10: 108.9
N9-C10-C11: 126.9
C10-C11-C12: 118.1
C10-C11-C14: 118.6
C12-C11-C14: 88.2

O=C(O)CCC(=O)O/N=C/CF

bond: length (Å)
O1=C2: 1.203
C2-O3: 1.345
C2-C4: 1.504
C4-C5: 1.514
C5-C6: 1.507
C6=O7: 1.193
C6-O8: 1.369
O8-N9: 1.410
N9=C10: 1.272
C10-C11: 1.490
C11-F12: 1.386

angle: value (degrees)
O1-C2-O3: 123.0
O1-C2-C4: 125.3
O3-C2-C4: 111.7
C2-C4-C5: 111.2
C4-C5-C6: 110.8
C5-C6-O7: 126.0
C5-C6-O8: 108.9
O7-C6-O8: 125.1
C6-O8-N9: 112.4
O8-N9-C10: 109.0
N9-C10-C11: 117.4
C10-C11-F12: 108.9

O=C/C=N\OC(=O)CC(F)F

bond: length (Å)
O1=C2: 1.209
C2-C3: 1.489
C3=N4: 1.278
N4-O5: 1.403
O5-C6: 1.377
C6=O7: 1.193
C6-C8: 1.504
C8-C9: 1.508
C9-F10: 1.359
C9-F11: 1.355

angle: value (degrees)
O1-C2-C3: 119.6
C2-C3-N4: 127.6
C3-N4-O5: 110.9
N4-O5-C6: 113.5
O5-C6-O7: 117.0
O5-C6-C8: 117.7
O7-C6-C8: 125.3
C6-C8-C9: 110.3
C8-C9-F10: 108.6
C8-C9-F11: 109.6
F10-C9-F11: 107.2